## Computed conformers (isolated molecules, atoms numbered as in the SMILES, hydrogens last, ±0.1 kcal/mol)

### C#CC[C@H](C=C)O/C=C/C#CC

| conformer | shape | relative energy (kcal/mol) |
| --- | --- | --- |
| 1 | C2-C3-C4-C5 -62°; C3-C4-C5-C6 -115°; C3-C4-O7-C8 -155°; C4-O7-C8-C9 -8° | 0.00 |
| 2 | C2-C3-C4-C5 -62°; C3-C4-C5-C6 -114°; C3-C4-O7-C8 -161°; C4-O7-C8-C9 -175° | 0.37 |
| 3 | C2-C3-C4-C5 -175°; C3-C4-C5-C6 109°; C3-C4-O7-C8 -161°; C4-O7-C8-C9 -2° | 0.66 |
| 4 | C2-C3-C4-C5 -73°; C3-C4-C5-C6 110°; C3-C4-O7-C8 -80°; C4-O7-C8-C9 0° | 0.68 |
| 5 | C2-C3-C4-C5 57°; C3-C4-C5-C6 109°; C3-C4-O7-C8 -162°; C4-O7-C8-C9 -1° | 0.88 |

### C#CC[C@H](C=C)O/C=C\C#CC

| conformer | shape | relative energy (kcal/mol) |
| --- | --- | --- |
| 1 | C2-C3-C4-C5 -68°; C3-C4-C5-C6 -123°; C3-C4-O7-C8 -81°; C4-O7-C8-C9 1° | 0.00 |
| 2 | C2-C3-C4-C5 -72°; C3-C4-C5-C6 110°; C3-C4-O7-C8 -80°; C4-O7-C8-C9 0° | 0.37 |
| 3 | C2-C3-C4-C5 -66°; C3-C4-C5-C6 119°; C3-C4-O7-C8 -170°; C4-O7-C8-C9 180° | 0.54 |
| 4 | C2-C3-C4-C5 -64°; C3-C4-C5-C6 118°; C3-C4-O7-C8 -169°; C4-O7-C8-C9 -172° | 0.58 |
| 5 | C2-C3-C4-C5 -75°; C3-C4-C5-C6 7°; C3-C4-O7-C8 -79°; C4-O7-C8-C9 -1° | 1.01 |

### C#CC[C@H](C=C)O/C=C/C(=O)O

| conformer | shape | relative energy (kcal/mol) |
| --- | --- | --- |
| 1 | C2-C3-C4-C5 -62°; C3-C4-C5-C6 -114°; C3-C4-O7-C8 -157°; C4-O7-C8-C9 -6°; C8-C9-C10-O11 180° | 0.00 |
| 2 | C2-C3-C4-C5 -176°; C3-C4-C5-C6 112°; C3-C4-O7-C8 -161°; C4-O7-C8-C9 0°; C8-C9-C10-O11 1° | 0.04 |
| 3 | C2-C3-C4-C5 -68°; C3-C4-C5-C6 -123°; C3-C4-O7-C8 -80°; C4-O7-C8-C9 0°; C8-C9-C10-O11 -180° | 0.33 |
| 4 | C2-C3-C4-C5 -172°; C3-C4-C5-C6 -112°; C3-C4-O7-C8 -157°; C4-O7-C8-C9 -5°; C8-C9-C10-O11 -179° | 0.41 |
| 5 | C2-C3-C4-C5 57°; C3-C4-C5-C6 111°; C3-C4-O7-C8 -162°; C4-O7-C8-C9 0°; C8-C9-C10-O11 -178° | 0.57 |

### C#CC[C@H](C=C)O/C=C/OC(C)=O

| conformer | shape | relative energy (kcal/mol) |
| --- | --- | --- |
| 1 | C2-C3-C4-C5 -61°; C3-C4-C5-C6 -112°; C3-C4-O7-C8 -157°; C4-O7-C8-C9 -7°; C8-C9-O10-C11 -171° | 0.00 |
| 2 | C2-C3-C4-C5 -171°; C3-C4-C5-C6 -111°; C3-C4-O7-C8 -157°; C4-O7-C8-C9 -9°; C8-C9-O10-C11 -170° | 0.42 |
| 3 | C2-C3-C4-C5 -66°; C3-C4-C5-C6 116°; C3-C4-O7-C8 -171°; C4-O7-C8-C9 -152°; C8-C9-O10-C11 -179° | 0.69 |
| 4 | C2-C3-C4-C5 57°; C3-C4-C5-C6 113°; C3-C4-O7-C8 -77°; C4-O7-C8-C9 -2°; C8-C9-O10-C11 -175° | 1.22 |
| 5 | C2-C3-C4-C5 62°; C3-C4-C5-C6 -110°; C3-C4-O7-C8 -157°; C4-O7-C8-C9 -7°; C8-C9-O10-C11 -169° | 1.24 |